Torsional profiles (calculated, isolated molecules, the rest relaxed at each angle, atoms numbered as in the SMILES, hydrogens last, machine-learned potential, ±0.4 kJ/mol)

CC(=O)OC=S

C1-C2-O4-C5 angle (degrees)	relative energy (kJ/mol)
-150	6.1
-120	22.6
-90	35.6
-60	34.8
-30	29.6
0	27.8
30	29.6
60	34.8
90	35.6
120	22.6
150	6.1
180	0.0

CC(=O)NC(C)=S

C1-C2-N4-C5 angle (degrees)	relative energy (kJ/mol)
-150	5.9
-120	23.8
-90	46.4
-60	29.6
-30	19.4
0	16.6
30	19.4
60	29.6
90	46.4
120	23.8
150	5.9
180	0.0

C=C/C=N/[SiH3]

C1-C2-C3-N4 angle (degrees)	relative energy (kJ/mol)
-150	4.8
-120	21.4
-90	30.3
-60	20.7
-30	10.9
0	16.1
30	10.9
60	20.7
90	30.3
120	21.4
150	4.8
180	6.0